Computed reaction enthalpies from bond strengths (isolated molecules, 298.15 K, bond dissociation enthalpies in kcal/mol, ±0.5 kcal/mol)

SC1CCN(Br)CC1 + N (ammonia) → NBr + SC1CCNCC1; broken Br-N in SC1CCN(Br)CC1 48.9, N-H in N (ammonia) 107.2; formed Br-N in NBr 52.1, N-H in SC1CCNCC1 95.7; ΔH 156.1 - 147.8 = 8.3 kcal/mol

BrN1CCNCC1 + O (water) → ON1CCNCC1 + Br (hydrogen bromide); broken N-Br in BrN1CCNCC1 46.6, O-H in O (water) 118.6; formed N-O in ON1CCNCC1 62.5, Br-H in Br (hydrogen bromide) 87.2; ΔH 165.2 - 149.7 = 15.5 kcal/mol